Distorted molecules, calculated positions (Å) and forces (kcal/mol/Å, ±0.2). Atoms in the order of the SMILES, hydrogens last

CN(C)[C@H]1OCOO1

Energy above the relaxed shape: 22.9 kcal/mol

17
positions, forces
C -0.246 -1.274 -0.930 -6.4 66.8 -11.4
N -0.828 -0.386 0.039 -94.0 -0.6 -44.3
C -2.032 0.351 -0.603 1.4 -76.9 70.1
C -0.079 0.461 0.760 8.0 54.0 36.4
O 0.883 -0.232 1.431 44.3 -15.3 31.8
C 2.183 0.336 1.108 -58.7 -38.2 -50.3
O 1.939 0.733 -0.278 -1.4 16.6 51.9
O 0.686 1.487 0.074 9.5 0.3 -24.4
H 0.521 -1.762 -0.519 65.6 -48.4 42.1
H -0.944 -1.949 -1.269 -38.6 -31.8 -16.6
H 0.202 -0.742 -1.751 -1.6 9.5 -17.3
H -2.701 -0.484 -0.948 10.0 23.8 7.0
H -1.673 0.877 -1.415 9.3 36.9 -36.8
H -2.526 0.922 0.220 8.1 -4.4 -24.7
H -0.753 1.093 1.446 21.2 -17.3 -20.9
H 2.858 -0.511 1.100 9.1 7.0 2.8
H 2.352 1.149 1.770 14.3 17.9 4.5

N#CCC[C@H](O)F

Energy above the relaxed shape: 8.0 kcal/mol

13
positions, forces
N -0.324 1.672 2.345 -3.0 -24.8 -11.1
C -0.405 0.629 1.828 1.8 32.4 15.6
C -0.421 -0.627 1.100 5.4 -26.5 15.1
C 0.618 -0.619 -0.034 -14.5 -45.1 29.1
C 0.336 0.401 -1.010 -16.8 42.3 -74.2
O -0.961 0.190 -1.620 36.0 18.6 7.4
F 1.351 0.344 -2.054 -32.4 2.4 33.2
H -0.163 -1.466 1.832 -11.5 24.9 -23.4
H -1.423 -0.792 0.672 9.0 -0.4 7.1
H 0.539 -1.599 -0.482 1.5 -5.0 -9.9
H 1.612 -0.550 0.366 10.4 9.0 2.1
H 0.381 1.418 -0.588 3.3 -7.2 -8.1
H -1.188 0.977 -2.169 10.9 -20.6 17.1